Conformers, computed (isolated molecules, atoms numbered as in the SMILES, hydrogens last, machine-learned potential, ±0.4 kJ/mol)

**CC(=O)/C=N\OC(=O)Cc1ccc(C)cc1**

conformer,shape,energy above the lowest (kJ/mol)
1,C1-C2-C4-N5 25°; C4-N5-O6-C7 -164°; N5-O6-C7-O8 7°; O6-C7-C9-C10 -57°; C7-C9-C10-C11 120°,0.00
2,C1-C2-C4-N5 68°; C4-N5-O6-C7 -163°; N5-O6-C7-O8 6°; O6-C7-C9-C10 -45°; C7-C9-C10-C11 97°,1.66
3,C1-C2-C4-N5 15°; C4-N5-O6-C7 -173°; N5-O6-C7-O8 -175°; O6-C7-C9-C10 75°; C7-C9-C10-C11 62°,1.76

**COC(=O)CC(=O)[C@@H](O)CCl**

conformer,shape,energy above the lowest (kJ/mol)
1,C1-O2-C3-O4 -1°; O2-C3-C5-C6 136°; C3-C5-C6-O7 -102°; C5-C6-C8-O9 -8°; C6-C8-O9-H18 -56°; hydrogen bond O9-H···O4 1.91 Å,0.00
2,C1-O2-C3-O4 0°; O2-C3-C5-C6 159°; C3-C5-C6-O7 115°; C5-C6-C8-O9 -6°; C6-C8-O9-H18 171°,1.62
3,C1-O2-C3-O4 0°; O2-C3-C5-C6 168°; C3-C5-C6-O7 126°; C5-C6-C8-O9 -180°; C6-C8-O9-H18 0°; hydrogen bond O9-H···O7 1.95 Å,4.95
4,C1-O2-C3-O4 -1°; O2-C3-C5-C6 -154°; C3-C5-C6-O7 -127°; C5-C6-C8-O9 16°; C6-C8-O9-H18 83°,5.07
5,C1-O2-C3-O4 -1°; O2-C3-C5-C6 -26°; C3-C5-C6-O7 117°; C5-C6-C8-O9 3°; C6-C8-O9-H18 174°,6.39